Relaxed molecules, calculated positions (Å). Atoms in the order of the SMILES, hydrogens last

## C=C/C=C(/CF)C(=O)C(C)=O

Bonds of each atom but hydrogen, with their lengths:
C1: C2 1.341, H12 1.079, H13 1.083
C2: C1 1.341, C3 1.449, H14 1.080
C3: C2 1.449, C4 1.350, H15 1.086
C4: C3 1.350, C5 1.497, C7 1.485
C5: C4 1.497, F6 1.397, H16 1.086, H17 1.088
F6: C5 1.397
C7: C4 1.485, O8 1.216, C9 1.534
O8: C7 1.216
C9: C7 1.534, C10 1.495, O11 1.210
C10: C9 1.495, H18 1.088, H19 1.091, H20 1.085
O11: C9 1.210

{"atoms": ["C", "C", "C", "C", "C", "F", "C", "O", "C", "C", "O", "H", "H", "H", "H", "H", "H", "H", "H", "H"],
 "positions": [[-0.934, 3.51, -1.164], [-0.352, 2.401, -0.686], [-1.058, 1.136, -0.685], [-0.617, -0.063, -0.25], [-1.472, -1.281, -0.409], [-1.515, -1.962, 0.81], [0.695, -0.254, 0.418], [1.319, 0.629, 0.974], [1.332, -1.648, 0.355], [2.038, -2.116, 1.587], [1.294, -2.256, -0.691], [-0.418, 4.458, -1.171], [-1.944, 3.487, -1.553], [0.65, 2.433, -0.285], [-2.052, 1.163, -1.122], [-1.065, -1.972, -1.142], [-2.49, -1.004, -0.674], [2.745, -1.357, 1.914], [1.305, -2.241, 2.385], [2.538, -3.058, 1.388]]}

## C=C[C@@H](N)N/C=C\c1ccc(F)cc1

Bonds of each atom but hydrogen, with their lengths:
C1: C2 1.331, H15 1.082, H16 1.079
C2: C1 1.331, C3 1.505, H17 1.082
C3: C2 1.505, N4 1.457, N5 1.455, H18 1.094
N4: C3 1.457, H19 1.011, H20 1.013
N5: C3 1.455, C6 1.386, H21 1.012
C6: N5 1.386, C7 1.345, H22 1.084
C7: C6 1.345, C8 1.466, H23 1.081
C8: C7 1.466, C9 1.400, C14 1.401
C9: C8 1.400, C10 1.388, H24 1.082
C10: C9 1.388, C11 1.384, H25 1.080
C11: C10 1.384, F12 1.344, C13 1.381
F12: C11 1.344
C13: C11 1.381, C14 1.393, H26 1.080
C14: C8 1.401, C13 1.393, H27 1.081

{"atoms": ["C", "C", "C", "N", "N", "C", "C", "C", "C", "C", "C", "F", "C", "C", "H", "H", "H", "H", "H", "H", "H", "H", "H", "H", "H", "H", "H"],
 "positions": [[-2.835, 0.586, -2.19], [-2.853, -0.715, -1.909], [-2.245, -1.348, -0.687], [-1.633, -2.608, -1.088], [-1.384, -0.402, 0.007], [-0.964, -0.757, 1.279], [0.185, -0.417, 1.891], [1.271, 0.388, 1.323], [2.596, 0.105, 1.676], [3.658, 0.834, 1.158], [3.384, 1.867, 0.279], [4.406, 2.576, -0.23], [2.093, 2.2, -0.08], [1.04, 1.458, 0.449], [-2.38, 1.301, -1.518], [-3.293, 0.961, -3.092], [-3.328, -1.416, -2.583], [-3.046, -1.599, 0.014], [-1.186, -3.047, -0.294], [-0.915, -2.439, -1.782], [-0.643, -0.05, -0.585], [-1.682, -1.361, 1.821], [0.332, -0.799, 2.892], [2.796, -0.706, 2.363], [4.681, 0.613, 1.424], [1.919, 3.03, -0.748], [0.026, 1.749, 0.214]]}